## Calculated conformers of COCC(=O)NCF (isolated molecules, atoms numbered as in the SMILES, hydrogens last, from a machine-learned potential, ±0.1 kcal/mol)

{"conformer": "1", "shape": "C1-O2-C3-C4 178°; O2-C3-C4-O5 179°; C3-C4-N6-C7 175°; C4-N6-C7-F8 -93°", "delta_e_kcal_per_mol": 0.00}
{"conformer": "2", "shape": "C1-O2-C3-C4 -79°; O2-C3-C4-O5 159°; C3-C4-N6-C7 173°; C4-N6-C7-F8 -91°", "delta_e_kcal_per_mol": 0.37}
{"conformer": "3", "shape": "C1-O2-C3-C4 83°; O2-C3-C4-O5 -165°; C3-C4-N6-C7 171°; C4-N6-C7-F8 -89°", "delta_e_kcal_per_mol": 0.73}
{"conformer": "4", "shape": "C1-O2-C3-C4 -67°; O2-C3-C4-O5 123°; C3-C4-N6-C7 -18°; C4-N6-C7-F8 -76°", "delta_e_kcal_per_mol": 3.88}
{"conformer": "5", "shape": "C1-O2-C3-C4 75°; O2-C3-C4-O5 -1°; C3-C4-N6-C7 -14°; C4-N6-C7-F8 -74°", "delta_e_kcal_per_mol": 5.50}